Reaction energies (computed, gas phase, 298.15 K, ±0.03 eV)

reaction	type	heat of reaction (eV)	ΔG (eV)
O=Cc1nc2cc(Br)ccc2cc1Cl + hydrogen chloride, Cl → O=Cc1ccc2ccc(Br)cc2n1 + chlorine, ClCl	reverse of the chlorination of the aromatic ring	1.017	0.998
OC(O)c1ccc2ccc(Br)cc2n1 → O=Cc1ccc2ccc(Br)cc2n1 + water, O	reverse of the hydration of the carbonyl group	0.275	-0.217
O=Cc1ccc2c(Cl)cc(Br)cc2n1 + hydrogen chloride, Cl → O=Cc1ccc2ccc(Br)cc2n1 + chlorine, ClCl	reverse of the chlorination of the aromatic ring	1.217	1.195